Conformers, calculated (gas phase, atoms numbered as in the SMILES, hydrogens last, ±0.1 kcal/mol)

CC(=O)N[C@@H]1[C@@H](S)[C@H](NN)CCC[C@@]1(C(F)F)N(C)C:

conformer	shape	ΔE (kcal/mol)
1	C1-C2-N4-C5 -174°; C2-N4-C5-C6 -73°; C5-C6-S7-H27 -70°; C6-C8-N9-N10 163°; C8-N9-N10-H30 155°	0.00
2	C1-C2-N4-C5 -171°; C2-N4-C5-C6 -75°; C5-C6-S7-H27 -70°; C6-C8-N9-N10 163°; C8-N9-N10-H30 155°	0.04
3	C1-C2-N4-C5 175°; C2-N4-C5-C6 -118°; C5-C6-S7-H27 -163°; C6-C8-N9-N10 173°; C8-N9-N10-H30 -89°	1.63
4	C1-C2-N4-C5 174°; C2-N4-C5-C6 -99°; C5-C6-S7-H27 173°; C6-C8-N9-N10 167°; C8-N9-N10-H30 32°	3.30
5	C1-C2-N4-C5 -176°; C2-N4-C5-C6 -76°; C5-C6-S7-H27 -113°; C6-C8-N9-N10 -59°; C8-N9-N10-H30 -149°	4.46

CC(=O)N[C@@H]1[C@@H](S)[C@H](NN)CCC[C@]1(C(F)F)N(C)C:

conformer	shape	ΔE (kcal/mol)
1	C1-C2-N4-C5 -173°; C2-N4-C5-C6 -85°; C5-C6-S7-H27 56°; C6-C8-N9-N10 165°; C8-N9-N10-H30 -32°	0.00
2	C1-C2-N4-C5 179°; C2-N4-C5-C6 -132°; C5-C6-S7-H27 -135°; C6-C8-N9-N10 167°; C8-N9-N10-H30 -87°	1.29
3	C1-C2-N4-C5 175°; C2-N4-C5-C6 -87°; C5-C6-S7-H27 67°; C6-C8-N9-N10 163°; C8-N9-N10-H30 87°	2.66
4	C1-C2-N4-C5 -168°; C2-N4-C5-C6 24°; C5-C6-S7-H27 -96°; C6-C8-N9-N10 -61°; C8-N9-N10-H30 39°	7.02